# Conformers (calculated, gas phase, atoms numbered as in the SMILES, hydrogens last, from a machine-learned potential, ±0.4 kJ/mol)

## O=C(Nc1cnccn1)N1CC[C@H]2CCC[C@H]2C1

| conformer | shape | energy above the lowest (kJ/mol) |
| --- | --- | --- |
| 1 | O1-C2-N3-C4 0°; C2-N3-C4-C5 -15°; O1-C2-N10-C11 3° | 0.0 |
| 2 | O1-C2-N3-C4 1°; C2-N3-C4-C5 -3°; O1-C2-N10-C11 179° | 3.8 |
| 3 | O1-C2-N3-C4 0°; C2-N3-C4-C5 -15°; O1-C2-N10-C11 157° | 3.9 |
| 4 | O1-C2-N3-C4 -2°; C2-N3-C4-C5 -11°; O1-C2-N10-C11 -7° | 7.6 |
| 5 | O1-C2-N3-C4 3°; C2-N3-C4-C5 12°; O1-C2-N10-C11 8° | 7.7 |

## O=C(Nc1cnccn1)N1CCc2c1ccc1ccncc21

| conformer | shape | energy above the lowest (kJ/mol) |
| --- | --- | --- |
| 1 | O1-C2-N3-C4 0°; C2-N3-C4-C5 0°; O1-C2-N10-C11 -179° | 0.0 |
| 2 | O1-C2-N3-C4 4°; C2-N3-C4-C5 13°; O1-C2-N10-C11 10° | 5.7 |
| 3 | O1-C2-N3-C4 135°; C2-N3-C4-C5 4°; O1-C2-N10-C11 -9° | 17.2 |
| 4 | O1-C2-N3-C4 -134°; C2-N3-C4-C5 -7°; O1-C2-N10-C11 9° | 17.2 |
| 5 | O1-C2-N3-C4 -131°; C2-N3-C4-C5 -6°; O1-C2-N10-C11 -145° | 20.2 |

## O=C(Nc1cnccn1)N[C@H]1CCC[C@@H]2CCCC[C@H]21

| conformer | shape | energy above the lowest (kJ/mol) |
| --- | --- | --- |
| 1 | O1-C2-N3-C4 -176°; C2-N3-C4-C5 176°; O1-C2-N10-C11 4°; C2-N10-C11-C12 81°; N10 on C11 axial; C16 on C15 equatorial; C19 on C20 equatorial; C14 on C15 equatorial; C11 on C20 equatorial; hydrogen bond N10-H···N9 1.93 Å | 0.0 |
| 2 | O1-C2-N3-C4 2°; C2-N3-C4-C5 -12°; O1-C2-N10-C11 8°; C2-N10-C11-C12 78°; N10 on C11 axial; C16 on C15 equatorial; C19 on C20 equatorial; C14 on C15 equatorial; C11 on C20 equatorial | 14.7 |
| 3 | O1-C2-N3-C4 -179°; C2-N3-C4-C5 -179°; O1-C2-N10-C11 2°; C2-N10-C11-C12 -68°; N10 on C11 axial; C16 on C15 equatorial; C19 on C20 equatorial; C14 on C15 equatorial; C11 on C20 equatorial; hydrogen bond N10-H···N9 1.91 Å | 24.2 |
| 4 | O1-C2-N3-C4 175°; C2-N3-C4-C5 -177°; O1-C2-N10-C11 -3°; C2-N10-C11-C12 162°; hydrogen bond N10-H···N9 1.95 Å | 32.1 |
| 5 | O1-C2-N3-C4 3°; C2-N3-C4-C5 -10°; O1-C2-N10-C11 8°; C2-N10-C11-C12 85° | 42.0 |

## O=C(Nc1cnccn1)N[C@H]1CCC[C@@H]2CCCC[C@@H]21

| conformer | shape | energy above the lowest (kJ/mol) |
| --- | --- | --- |
| 1 | O1-C2-N3-C4 177°; C2-N3-C4-C5 -179°; O1-C2-N10-C11 -3°; C2-N10-C11-C12 159°; N10 on C11 axial; C16 on C15 equatorial; C19 on C20 axial; C14 on C15 axial; C11 on C20 equatorial; hydrogen bond N10-H···N9 1.93 Å | 0.0 |
| 2 | O1-C2-N3-C4 -1°; C2-N3-C4-C5 9°; O1-C2-N10-C11 -7°; C2-N10-C11-C12 159°; N10 on C11 axial; C16 on C15 equatorial; C19 on C20 axial; C14 on C15 axial; C11 on C20 equatorial | 13.5 |
| 3 | O1-C2-N3-C4 -3°; C2-N3-C4-C5 1°; O1-C2-N10-C11 163°; C2-N10-C11-C12 171°; N10 on C11 axial; C16 on C15 equatorial; C19 on C20 axial; C14 on C15 axial; C11 on C20 equatorial | 17.4 |
| 4 | O1-C2-N3-C4 -178°; C2-N3-C4-C5 179°; O1-C2-N10-C11 0°; C2-N10-C11-C12 165°; hydrogen bond N10-H···N9 1.96 Å | 22.3 |
| 5 | O1-C2-N3-C4 -177°; C2-N3-C4-C5 177°; O1-C2-N10-C11 3°; C2-N10-C11-C12 76°; hydrogen bond N10-H···N9 1.93 Å | 25.2 |